Bonds broken and formed, calculated (isolated molecules, 298.15 K, bond dissociation enthalpies in kcal/mol, ±0.5 kcal/mol)

COCC1=CC(Br)C1 + C → COCC1=CC(C)C1 + Br
Broken: C-Br in COCC1=CC(Br)C1 63.4, C-H in C 104.7
Formed: C-C in COCC1=CC(C)C1 81.3, Br-H in Br 87.2
ΔH = 168.1 - 168.5 = -0.4 kcal/mol